Geometry (computed, isolated molecules, Å, at the energy minimum):

O=C(N[C@]12CCC[C@@H]1CSC2)n1cc(C(F)(F)F)nn1, C11H13F3N4OS:

33
C11H13F3N4OS
H -0.659 2.445 3.299
N -0.610 -0.246 -1.921
C -0.593 -0.524 -3.242
N -1.878 -0.143 -1.462
H -1.337 1.760 1.820
H 2.320 -1.305 0.669
F -1.586 -1.065 -5.811
C 1.183 0.476 1.235
H 0.320 -0.644 -3.793
H -0.795 0.295 0.376
N -2.673 -0.349 -2.460
O 1.645 -0.169 -1.541
C 0.439 0.718 2.546
C -0.410 1.960 2.359
N 0.191 0.187 0.196
H -0.330 -0.754 3.964
C -0.130 -0.651 2.900
H 1.484 -2.107 3.235
H 2.768 1.892 1.566
F -3.309 -1.951 -4.862
C -2.539 -0.864 -4.893
C 0.538 -0.069 -1.068
C 1.885 1.789 0.938
H 0.532 -2.425 1.803
H -1.071 -0.829 2.378
H 2.841 -0.514 2.154
S 0.655 3.083 1.371
C 0.972 -1.630 2.402
F -3.297 0.150 -5.309
C -1.918 -0.586 -3.569
C 1.969 -0.790 1.560
H 1.225 0.962 3.266
H 2.168 1.897 -0.105

Rotational constants (GHz): 0.693, 0.140, 0.135

N#CC[C@H](C=O)CCC1CC1, C9H13NO:

24
C9H13NO
C -0.665 1.706 -0.620
H -2.729 2.128 -1.108
O -1.006 1.090 -2.921
C 0.991 -1.401 1.035
C -0.006 -0.631 0.212
N -2.893 1.831 2.028
C 0.215 0.874 0.322
H 2.529 -1.362 -0.561
C 2.344 -1.694 0.451
C -2.592 1.668 0.924
C 1.345 -2.805 0.645
H -0.449 2.762 -0.426
H 0.819 1.605 -2.257
H 0.035 1.197 1.349
H 0.871 -3.207 -0.238
H -1.018 -0.887 0.532
H 0.965 -1.194 2.097
H 1.533 -3.523 1.428
H -2.418 0.446 -0.758
C -2.165 1.462 -0.458
C -0.255 1.449 -2.048
H 0.082 -0.948 -0.833
H 3.204 -1.667 1.102
H 1.263 1.098 0.104

Rotational constants (GHz): 1.377, 0.659, 0.497

CS[C@H]1CC[C@H](S)C1, C6H12S2:

20
C6H12S2
C 1.967 -0.341 0.064
H -3.234 -0.060 -1.051
H 0.662 -1.698 1.069
H -0.657 1.545 0.910
H 1.378 0.698 1.832
C 1.429 0.909 0.763
C 0.752 -1.262 0.069
H 2.682 -1.097 -2.085
H -4.090 -0.167 0.497
H 0.044 1.719 -0.696
S -1.873 -0.952 0.724
C -0.449 -0.339 -0.203
S 2.477 0.140 -1.619
C 0.017 1.085 0.189
H -2.945 1.153 0.220
H 2.824 -0.770 0.576
H 0.816 -2.080 -0.645
H 2.061 1.785 0.625
C -3.150 0.103 0.022
H -0.711 -0.371 -1.259

Rotational constants (GHz): 3.201, 0.731, 0.720

CS[C@H]1CC[C@@H](S)C1, C6H12S2:

20
C6H12S2
H 2.984 0.280 0.564
H -0.915 1.409 0.673
H -0.979 -0.761 1.592
C 1.194 -0.736 1.306
H 1.537 -1.752 1.483
C 1.113 1.196 -0.095
H -3.373 -0.032 -1.952
H 1.308 1.612 -1.082
H -3.235 0.761 -0.374
H 1.287 -0.172 2.239
H -2.714 -0.931 -0.577
C 1.994 -0.015 0.222
H -0.423 -1.472 0.081
S -1.140 0.621 -1.551
H 1.309 1.978 0.640
C -0.246 -0.665 0.793
C -0.344 0.699 0.074
C -2.770 0.046 -1.051
S 2.325 -1.057 -1.236
H 1.087 -1.011 -1.748

Rotational constants (GHz): 2.345, 0.950, 0.843